Relaxed molecules: calculated positions (Å); atoms in no particular order

atom x y z
H1 1.45 4.01 0.53
H2 2.27 1.02 0.67
C3 0.21 -2.17 -1.11
H4 -2.20 -0.36 -1.76
C5 1.90 1.92 1.13
H6 -0.39 -3.60 0.50
H7 -1.88 -2.81 -1.32
H8 0.77 -1.25 -1.16
C9 -0.35 -2.55 0.24
C10 0.40 2.13 1.08
H11 -2.87 -0.81 -0.20
C12 -1.26 -2.06 -0.85
C13 -1.93 -0.71 -0.76
H14 0.56 -2.96 -1.76
C15 -0.43 1.14 0.44
H16 1.31 2.79 -0.82
H17 2.41 2.23 2.02
H18 -0.16 -1.87 1.06
H19 -0.04 2.62 1.94
C20 -1.11 0.31 -0.10
C21 1.32 2.98 0.24

Bonds of each atom but hydrogen, with their lengths:
C3: H8 1.08, C9 1.51, C12 1.50, H14 1.08
C5: H2 1.08, C10 1.52, H17 1.07, C21 1.50
C9: C3 1.51, H6 1.08, C12 1.50, H18 1.08
C10: C5 1.52, C15 1.44, H19 1.08, C21 1.51
C12: C3 1.50, H7 1.08, C9 1.50, C13 1.51
C13: H4 1.09, H11 1.10, C12 1.51, C20 1.47
C15: C10 1.44, C20 1.20
C20: C13 1.47, C15 1.20
C21: H1 1.08, C5 1.50, C10 1.51, H16 1.08

Triple bond: C15#C20

SMILES: C(#CC1CC1)CC1CC1

Atoms in the order of the SMILES: C20, C15, C10, C5, C21, C13, C12, C3, C9

atom x y z
H1 -0.53 1.47 -0.49
H2 -1.58 1.07 1.73
H3 2.74 -0.57 -1.37
C4 -1.34 -0.48 0.16
H5 -2.29 -0.26 -0.30
C6 1.69 -0.30 -1.30
H7 -1.03 -1.51 0.10
C8 1.14 0.13 -0.17
C9 -0.26 0.56 0.03
F10 1.94 0.20 0.91
Cl11 0.78 -0.44 -2.75
H12 -0.33 -0.19 2.11
C13 -0.92 0.31 1.36

Bonds of each atom but hydrogen, with their lengths:
C4: H5 1.08, H7 1.08, C9 1.50, C13 1.50
C6: H3 1.09, C8 1.33, Cl11 1.72
C8: C6 1.33, C9 1.48, F10 1.35
C9: H1 1.08, C4 1.50, C8 1.48, C13 1.51
F10: C8 1.35
Cl11: C6 1.72
C13: H2 1.07, C4 1.50, C9 1.51, H12 1.08

Double bond: C6=C8

SMILES: F/C(=C/Cl)C1CC1

Atoms in the order of the SMILES: F10, C8, C6, Cl11, C9, C13, C4